# Reaction energies (calculated, isolated molecules, 298.15 K, ±4 kJ/mol)

reaction: type; heat of reaction (kJ/mol); Gibbs energy of reaction (kJ/mol)
CCc1cc2cccc(N(C)C)c2[nH]1 + ClCl → CCc1cc2cccc(N(C)CCl)c2[nH]1 + Cl: chlorination of a saturated carbon; -139.0; -136.7